Computed electron affinities of radicals (gas phase, 298.15 K, ±0.5 kcal/mol):

radical: anion | electron affinity (kcal/mol)
[CH2]S(=O)(=O)Cc1ccncc1: [CH2-]S(=O)(=O)Cc1ccncc1 | 59.6
CS(=O)(=O)[CH]c1ccncc1: CS(=O)(=O)[CH-]c1ccncc1 | 64.2
[CH2]S(=O)COCOCCN: [CH2-]S(=O)COCOCCN | 44.2
CS(=O)[CH]OCOCCN: CS(=O)[CH-]OCOCCN | 36.2
CS(=O)COCOCC[NH]: CS(=O)COCOCC[NH-] | 35.6
CCOC(=O)[C](N)C(F)(F)F: CCOC(=O)[C-](N)C(F)(F)F | 42.4
CCOC(=O)C([NH])C(F)(F)F: CCOC(=O)C([NH-])C(F)(F)F | 42.7
CC1C[CH]C(=O)O1: CC1C[CH-]C(=O)O1 | 39.1
[O]C(=O)N(c1ccc([N+](=O)[O-])cc1)C(F)(F)F: O=C([O-])N(c1ccc([N+](=O)[O-])cc1)C(F)(F)F | 107.3
CC(C)[N]C(=S)NCN: CC(C)[N-]C(=S)NCN | 67.3
CC(C)NC(=S)[N]CN: CC(C)NC(=S)[N-]CN | 68.5
[C]#CC1CCCC(C=O)N1: [C-]#CC1CCCC(C=O)N1 | 75.4
C#CC1CCCC(C=O)[N]1: C#CC1CCCC(C=O)[N-]1 | 37.8
COC(=O)C1=NC(SC)=C[N]1: COC(=O)c1nc(SC)c[n-]1 | 67.6
[CH2]C(=O)Oc1cccc(C=CCS)c1: [CH2-]C(=O)Oc1cccc(C=CCS)c1 | 56.8
CC(=O)Oc1cccc(C=CC[S])c1: CC(=O)Oc1cccc(C=CC[S-])c1 | 54.5